Computed forces (±0.2 kcal/mol/Å), one bond to hydrogen stretched or pressed. Atoms in the order of the SMILES, hydrogens last

molecule	bond	relaxed length (Å)	length (Å)	force on H, away from its neighbour (kcal/mol/Å)	energy above the relaxed shape (kcal/mol)
O=C(/C=C(\O)[N+](=O)[O-])CC(F)(F)F	C3–H14	1.075	1.397	-117.2	25.3
C=C[C@@H](O)Oc1ccccc1	C2–H14	1.083	1.299	-96.4	12.8
C=CO[C@@H](/C=C\C1CC1)c1ccc(N)cc1	C1–H18	1.079	0.949	156.0	8.9
NC[C@@H](CO)Cc1ccc(F)cc1	N1–H15	1.010	0.930	107.8	4.0